Calculated conformers (gas phase, atoms numbered as in the SMILES, hydrogens last, ±0.4 kJ/mol)

**O=S(=O)(NCc1ccccc1)c1cccc(O)c1**

{"conformer": "1", "shape": "O1-S2-N4-C5 -23°; S2-N4-C5-C6 -70°; N4-C5-C6-C7 125°; O1-S2-C12-C13 -171°; C15-C16-O17-H30 -174°", "relative_energy_kj_per_mol": 0.00}
{"conformer": "2", "shape": "O1-S2-N4-C5 -24°; S2-N4-C5-C6 -71°; N4-C5-C6-C7 -55°; O1-S2-C12-C13 8°; C15-C16-O17-H30 -178°", "relative_energy_kj_per_mol": 3.33}
{"conformer": "3", "shape": "O1-S2-N4-C5 24°; S2-N4-C5-C6 72°; N4-C5-C6-C7 53°; O1-S2-C12-C13 -9°; C15-C16-O17-H30 2°", "relative_energy_kj_per_mol": 5.22}
{"conformer": "4", "shape": "O1-S2-N4-C5 52°; S2-N4-C5-C6 -172°; N4-C5-C6-C7 -113°; O1-S2-C12-C13 163°; C15-C16-O17-H30 -178°", "relative_energy_kj_per_mol": 5.40}
{"conformer": "5", "shape": "O1-S2-N4-C5 176°; S2-N4-C5-C6 169°; N4-C5-C6-C7 -56°; O1-S2-C12-C13 154°; C15-C16-O17-H30 -1°", "relative_energy_kj_per_mol": 7.13}

**C#CCCOS(=O)(=O)c1ccccc1**

{"conformer": "1", "shape": "C2-C3-C4-O5 -176°; C3-C4-O5-S6 -93°; C4-O5-S6-O7 172°; O5-S6-C9-C10 -73°", "relative_energy_kj_per_mol": 0.00}
{"conformer": "2", "shape": "C2-C3-C4-O5 -179°; C3-C4-O5-S6 -180°; C4-O5-S6-O7 173°; O5-S6-C9-C10 -77°", "relative_energy_kj_per_mol": 0.14}
{"conformer": "3", "shape": "C2-C3-C4-O5 -68°; C3-C4-O5-S6 152°; C4-O5-S6-O7 169°; O5-S6-C9-C10 -75°", "relative_energy_kj_per_mol": 0.95}
{"conformer": "4", "shape": "C2-C3-C4-O5 -174°; C3-C4-O5-S6 -96°; C4-O5-S6-O7 63°; O5-S6-C9-C10 -90°", "relative_energy_kj_per_mol": 5.54}
{"conformer": "5", "shape": "C2-C3-C4-O5 65°; C3-C4-O5-S6 177°; C4-O5-S6-O7 -71°; O5-S6-C9-C10 -86°", "relative_energy_kj_per_mol": 7.05}